## Calculated geometry (isolated molecules, Å, at the energy minimum)

31
C13H15NO2
C 3.92 1.35 1.48
C 0.23 -2.45 -1.37
O -1.79 0.15 -2.77
H 2.22 0.85 -0.28
C -1.21 -2.40 -1.76
C 0.50 2.22 2.32
C 1.59 1.73 1.59
C -0.99 1.60 0.51
C 1.39 1.20 0.31
H -1.42 -2.51 -2.82
H -0.55 -4.52 -1.60
H 4.07 1.90 0.55
H -3.16 -1.86 -1.00
H 3.82 0.28 1.27
C -0.67 -3.61 -1.05
N -2.89 0.84 -0.89
O 2.80 1.84 2.19
H 4.77 1.51 2.14
H -1.82 -1.36 0.01
H 0.68 2.64 3.30
H 0.97 -2.58 -2.15
H 0.55 -1.82 -0.55
H -0.02 0.75 -1.22
C -2.20 -0.10 -1.66
C 0.11 1.14 -0.22
H -3.07 2.18 0.58
H -0.96 -3.74 -0.01
H -1.60 2.54 2.34
C -0.76 2.16 1.77
C -2.14 -1.47 -1.03
C -2.38 1.54 0.03
SMILES: COc1ccc(/C=N\C(=O)CC2CC2)cc1

36
C11H18F3NO2S
S -0.69 1.09 1.04
H 0.17 0.43 -1.03
H -1.16 -0.87 -2.89
C -1.09 -3.60 -2.75
F -0.59 -4.77 -2.35
C -1.16 -2.60 -1.62
H 1.33 0.43 1.98
C 0.22 -2.37 -1.01
O -1.18 2.32 0.47
H 1.43 2.24 -0.29
H 1.20 4.19 1.07
H 2.81 1.66 0.65
H -2.26 0.66 -1.28
H -1.81 -3.06 -0.87
H 0.89 -1.99 -1.78
C 0.93 1.40 1.69
F -2.30 -3.85 -3.27
C 0.80 2.34 2.93
H -0.15 2.87 2.89
H 0.64 -3.32 -0.66
C 0.15 -1.38 0.15
H -2.53 -0.68 -0.16
F -0.31 -3.16 -3.76
H 0.84 1.79 3.86
C 1.85 2.16 0.72
O -1.45 0.44 2.07
C -0.48 -0.07 -0.31
C -1.77 -1.29 -2.08
H 1.15 -1.22 0.54
C -1.86 -0.29 -0.93
N 1.88 3.31 2.82
H 2.95 4.02 1.15
H -0.46 -1.79 0.96
H -2.77 -1.46 -2.49
H 2.74 2.89 3.16
C 2.01 3.54 1.38
SMILES: O=S(=O)([C@H]1CCNC1)[C@@H]1CC[C@@H](C(F)(F)F)CC1

25
C9H10N2O4
O 0.70 1.62 -1.53
H -2.98 -1.38 -2.72
C 0.42 -0.86 4.31
C 1.89 1.26 -2.08
H 0.14 -1.90 4.49
N 0.34 0.21 0.24
N -2.95 -1.47 -1.72
H 3.51 2.20 -3.09
O 0.01 -1.19 2.02
H 3.04 2.95 -1.55
O 2.23 0.12 -2.23
H -2.02 -2.13 0.72
O -0.94 0.62 2.98
H -1.32 0.45 -2.67
C -0.40 -0.75 0.78
C -1.48 -1.36 0.19
C -0.25 -0.36 3.08
C -0.04 0.58 -0.97
C -1.85 -0.94 -1.09
H 0.13 -0.24 5.15
H 2.03 3.20 -2.97
H 1.50 -0.82 4.17
C -1.10 0.07 -1.68
H -3.26 -2.37 -1.39
C 2.67 2.48 -2.46
SMILES: CC(=O)Oc1cc(N)cc(OC(C)=O)n1